# Deprotonation enthalpies, computed (isolated molecules, 298.15 K, ±0.02 eV)

## CNc1nnc(OC)o1

ion formed        atom  deprotonation enthalpy (eV)
C[N-]c1nnc(OC)o1  N     15.265

## NNc1c[nH]nn1

ion formed        atom  deprotonation enthalpy (eV)
NNc1c[n-]nn1      N     14.706
N[N-]c1c[nH]nn1   N     15.944
[NH-]Nc1c[nH]nn1  N     16.530

## CCc1ccc(S)nn1

ion formed        atom  deprotonation enthalpy (eV)
CCc1ccc([S-])nn1  S     14.555

## CS(=O)PCF

ion formed      atom  deprotonation enthalpy (eV)
[CH2-]S(=O)PCF  C     15.847